Computed bond lengths and angles (isolated molecules, atoms numbered as in the SMILES, hydrogens last):

**C[S@@](=O)[C@@H]1C[C@H]1/C=C\c1ccc(C#N)cc1**

bond	length (Å)
C1-S2	1.794
S2=O3	1.485
S2-C4	1.789
C4-C5	1.501
C5-C6	1.505
C6-C7	1.484
C7=C8	1.341
C8-C9	1.469
C9:C10	1.400
C10:C11	1.385
C11:C12	1.397
C12-C13	1.434
C13#N14	1.158
C12:C15	1.396
C15:C16	1.386
C6-C4	1.500
C16:C9	1.399
C1-H17	1.087
C1-H18	1.088
C1-H19	1.089
C4-H20	1.082
C5-H21	1.081
C5-H22	1.080
C6-H23	1.085
C7-H24	1.084
C8-H25	1.084
C10-H26	1.082
C11-H27	1.080
C15-H28	1.080
C16-H29	1.080

angle	value (degrees)
C1-S2-O3	106.7
C1-S2-C4	96.4
O3-S2-C4	105.9
S2-C4-C5	118.4
S2-C4-C6	116.3
C5-C4-C6	60.2
C4-C5-C6	59.9
C5-C6-C7	119.7
C5-C6-C4	59.9
C7-C6-C4	120.4
C6-C7-C8	127.3
C7-C8-C9	127.5
C8-C9-C10	118.8
C8-C9-C16	122.7

**C[S@@](=O)[C@H]1C[C@@H]1/C=C/c1ccc(C#N)cc1**

bond	length (Å)
C1-S2	1.795
S2=O3	1.483
S2-C4	1.789
C4-C5	1.492
C5-C6	1.510
C6-C7	1.468
C7=C8	1.340
C8-C9	1.465
C9:C10	1.401
C10:C11	1.383
C11:C12	1.398
C12-C13	1.433
C13#N14	1.159
C12:C15	1.394
C15:C16	1.387
C6-C4	1.510
C16:C9	1.399
C1-H17	1.087
C1-H18	1.088
C1-H19	1.089
C4-H20	1.082
C5-H21	1.080
C5-H22	1.080
C6-H23	1.083
C7-H24	1.086
C8-H25	1.085
C10-H26	1.080
C11-H27	1.080
C15-H28	1.080
C16-H29	1.082

angle	value (degrees)
C1-S2-O3	106.6
C1-S2-C4	96.0
O3-S2-C4	106.0
S2-C4-C5	116.8
S2-C4-C6	117.4
C5-C4-C6	60.4
C4-C5-C6	60.4
C5-C6-C7	120.5
C5-C6-C4	59.2
C7-C6-C4	118.7
C6-C7-C8	123.5
C7-C8-C9	126.3
C8-C9-C10	123.1
C8-C9-C16	118.7

**C[P@@](CCOc1ccccc1)c1cn[nH]n1**

bond	length (Å)
C1-P2	1.837
P2-C3	1.846
C3-C4	1.519
C4-O5	1.421
O5-C6	1.363
C6:C7	1.393
C7:C8	1.395
C8:C9	1.386
C9:C10	1.394
C10:C11	1.385
P2-C12	1.820
C12:C13	1.405
C13:N14	1.333
N14:N15	1.322
N15:N16	1.320
C11:C6	1.396
N16:C12	1.343
C1-H17	1.089
C1-H18	1.089
C1-H19	1.090
C3-H20	1.092
C3-H21	1.090
C4-H22	1.093
C4-H23	1.088
C7-H24	1.079
C8-H25	1.081
C9-H26	1.080
C10-H27	1.081
C11-H28	1.080
C13-H29	1.075
N15-H30	1.005

angle	value (degrees)
C1-P2-C3	98.7
C1-P2-C12	99.5
C3-P2-C12	98.9
P2-C3-C4	111.5
C3-C4-O5	112.4
C4-O5-C6	118.2
O5-C6-C7	124.9
O5-C6-C11	115.2
C7-C6-C11	120.0
C6-C7-C8	119.2
C7-C8-C9	121.2
C8-C9-C10	119.1
C9-C10-C11	120.5
C10-C11-C6	120.1

**CSc1c(N)ccnc1S(=O)(=O)c1ccc2nn[nH]c2c1**

bond	length (Å)
C1-S2	1.810
S2-C3	1.766
C3:C4	1.409
C4-N5	1.364
C4:C6	1.402
C6:C7	1.378
C7:N8	1.341
N8:C9	1.324
C9-S10	1.800
S10=O11	1.435
S10=O12	1.432
S10-C13	1.765
C13:C14	1.412
C14:C15	1.376
C15:C16	1.402
C16:N17	1.376
N17:N18	1.291
N18:N19	1.351
N19:C20	1.358
C20:C21	1.397
C9:C3	1.395
C21:C13	1.378
C20:C16	1.398
C1-H22	1.086
C1-H23	1.088
C1-H24	1.087
N5-H25	1.004
N5-H26	1.009
C6-H27	1.081
C7-H28	1.082
C14-H29	1.080
C15-H30	1.079
N19-H31	1.003
C21-H32	1.080

angle	value (degrees)
C1-S2-C3	99.4
S2-C3-C4	120.0
S2-C3-C9	123.2
C4-C3-C9	116.8
C3-C4-N5	120.7
C3-C4-C6	117.8
N5-C4-C6	121.5
C4-C6-C7	119.4
C6-C7-N8	123.9
C7-N8-C9	116.1
N8-C9-S10	114.7
N8-C9-C3	126.0
S10-C9-C3	119.3
C9-S10-O11	107.5